Conformers (calculated, isolated molecules, atoms numbered as in the SMILES, hydrogens last, ±0.4 kJ/mol):

CNc1nc(F)c(NO)s1

conformer,shape,relative energy (kJ/mol)
1,C1-N2-C3-N4 168°; C5-C7-N8-O9 -112°; C7-N8-O9-H16 114°,0.0
2,C1-N2-C3-N4 13°; C5-C7-N8-O9 -113°; C7-N8-O9-H16 114°,0.8
3,C1-N2-C3-N4 167°; C5-C7-N8-O9 -93°; C7-N8-O9-H16 -127°,0.9
4,C1-N2-C3-N4 12°; C5-C7-N8-O9 -95°; C7-N8-O9-H16 -126°,1.7

C(=C/C1CC1)/C=C/C=C/[C@H]1CO1

conformer,shape,relative energy (kJ/mol)
1,C1-C2-C3-C4 -124°; C2-C1-C6-C7 179°; C6-C7-C8-C9 179°; C8-C9-C10-C11 152°,0.0
2,C1-C2-C3-C4 80°; C2-C1-C6-C7 179°; C6-C7-C8-C9 -180°; C8-C9-C10-C11 -68°,3.1
3,C1-C2-C3-C4 -36°; C2-C1-C6-C7 179°; C6-C7-C8-C9 179°; C8-C9-C10-C11 -68°,7.8
4,C1-C2-C3-C4 161°; C2-C1-C6-C7 37°; C6-C7-C8-C9 -179°; C8-C9-C10-C11 -69°,8.4
5,C1-C2-C3-C4 -122°; C2-C1-C6-C7 -28°; C6-C7-C8-C9 180°; C8-C9-C10-C11 -68°,15.1

C(=C/C1CC1)/C=C/C=C\[C@H]1CO1

conformer,shape,relative energy (kJ/mol)
1,C1-C2-C3-C4 -146°; C2-C1-C6-C7 179°; C6-C7-C8-C9 -180°; C8-C9-C10-C11 151°,0.0
2,C1-C2-C3-C4 147°; C2-C1-C6-C7 179°; C6-C7-C8-C9 177°; C8-C9-C10-C11 -54°,5.2
3,C1-C2-C3-C4 144°; C2-C1-C6-C7 180°; C6-C7-C8-C9 35°; C8-C9-C10-C11 -174°,11.2
4,C1-C2-C3-C4 125°; C2-C1-C6-C7 180°; C6-C7-C8-C9 180°; C8-C9-C10-C11 -77°,12.6
5,C1-C2-C3-C4 141°; C2-C1-C6-C7 178°; C6-C7-C8-C9 36°; C8-C9-C10-C11 -177°,20.2

C(=C/C=C/[C@H]1CO1)/C=C/C1CC1

conformer,shape,relative energy (kJ/mol)
1,C1-C2-C3-C4 179°; C3-C4-C5-C6 152°; C2-C1-C8-C9 -179°; C8-C9-C10-C11 -16°,0.0
2,C1-C2-C3-C4 -180°; C3-C4-C5-C6 -67°; C2-C1-C8-C9 179°; C8-C9-C10-C11 -19°,1.8
3,C1-C2-C3-C4 -179°; C3-C4-C5-C6 -67°; C2-C1-C8-C9 179°; C8-C9-C10-C11 88°,2.0
4,C1-C2-C3-C4 175°; C3-C4-C5-C6 152°; C2-C1-C8-C9 -42°; C8-C9-C10-C11 -89°,12.7

C=C[C@H](O)C(=O)O

conformer,shape,relative energy (kJ/mol)
1,C1-C2-C3-O4 4°; C2-C3-O4-H12 -116°; C2-C3-C5-O6 118°; C3-C5-O7-H13 179°; hydrogen bond O4-H···O6 2.06 Å,0.0
2,C1-C2-C3-O4 -127°; C2-C3-O4-H12 -116°; C2-C3-C5-O6 113°; C3-C5-O7-H13 180°; hydrogen bond O4-H···O6 2.05 Å,4.3
3,C1-C2-C3-O4 122°; C2-C3-O4-H12 -87°; C2-C3-C5-O6 97°; C3-C5-O7-H13 179°,8.5

C[S@](=O)/C=C/[C@H]1C[C@H]1CF

conformer,shape,relative energy (kJ/mol)
1,C1-S2-C4-C5 119°; C4-C5-C6-C7 -113°; C7-C8-C9-F10 156°,0.0
2,C1-S2-C4-C5 118°; C4-C5-C6-C7 18°; C7-C8-C9-F10 -76°,0.3
3,C1-S2-C4-C5 118°; C4-C5-C6-C7 148°; C7-C8-C9-F10 16°,1.3
4,C1-S2-C4-C5 118°; C4-C5-C6-C7 7°; C7-C8-C9-F10 2°,4.0
5,C1-S2-C4-C5 -127°; C4-C5-C6-C7 -122°; C7-C8-C9-F10 155°,9.0